# Conformers (computed, gas phase, atoms numbered as in the SMILES, hydrogens last, ±0.4 kJ/mol)

## C[P@@](CS(C)(=O)=O)c1cccc(C(=O)Nc2ncon2)c1

{"conformer": "1", "shape": "C1-P2-C3-S4 31°; P2-C3-S4-C5 175°; C1-P2-C8-C9 150°; C11-C12-C13-O14 -29°; C12-C13-N15-C16 179°; hydrogen bond N15-H···O6 2.25 Å", "energy_above_the_lowest_kj_per_mol": 0.00}
{"conformer": "2", "shape": "C1-P2-C3-S4 -168°; P2-C3-S4-C5 60°; C1-P2-C8-C9 -5°; C11-C12-C13-O14 25°; C12-C13-N15-C16 -180°; hydrogen bond N15-H···O6 2.23 Å", "energy_above_the_lowest_kj_per_mol": 3.00}
{"conformer": "3", "shape": "C1-P2-C3-S4 -89°; P2-C3-S4-C5 -69°; C1-P2-C8-C9 -2°; C11-C12-C13-O14 32°; C12-C13-N15-C16 33°", "energy_above_the_lowest_kj_per_mol": 4.82}
{"conformer": "4", "shape": "C1-P2-C3-S4 -85°; P2-C3-S4-C5 -69°; C1-P2-C8-C9 11°; C11-C12-C13-O14 -156°; C12-C13-N15-C16 180°", "energy_above_the_lowest_kj_per_mol": 6.10}
{"conformer": "5", "shape": "C1-P2-C3-S4 -86°; P2-C3-S4-C5 -67°; C1-P2-C8-C9 132°; C11-C12-C13-O14 156°; C12-C13-N15-C16 -179°", "energy_above_the_lowest_kj_per_mol": 7.31}

## CC(=O)O/C(=N/O)n1c(O)nc(O)c1[C@@](C)(CO)OC(F)(F)F

{"conformer": "1", "shape": "C1-C2-O4-C5 179°; C2-O4-C5-N6 121°; C5-N6-O7-H27 179°; O4-C5-N8-C9 119°; N8-C9-O10-H28 -173°", "energy_above_the_lowest_kj_per_mol": 0.00}
{"conformer": "2", "shape": "C1-C2-O4-C5 172°; C2-O4-C5-N6 110°; C5-N6-O7-H27 178°; O4-C5-N8-C9 114°; N8-C9-O10-H28 -32°; hydrogen bond O10-H···O3 1.84 Å", "energy_above_the_lowest_kj_per_mol": 3.06}
{"conformer": "3", "shape": "C1-C2-O4-C5 -23°; C2-O4-C5-N6 48°; C5-N6-O7-H27 173°; O4-C5-N8-C9 -124°; N8-C9-O10-H28 -42°; hydrogen bond O10-H···O7 1.79 Å", "energy_above_the_lowest_kj_per_mol": 12.24}
{"conformer": "4", "shape": "C1-C2-O4-C5 -176°; C2-O4-C5-N6 59°; C5-N6-O7-H27 178°; O4-C5-N8-C9 104°; N8-C9-O10-H28 177°; hydrogen bond O18-H···O7 2.09 Å", "energy_above_the_lowest_kj_per_mol": 17.59}
{"conformer": "5", "shape": "C1-C2-O4-C5 178°; C2-O4-C5-N6 125°; C5-N6-O7-H27 178°; O4-C5-N8-C9 115°; N8-C9-O10-H28 -173°", "energy_above_the_lowest_kj_per_mol": 20.73}

## CP(C)[C@@H](CN)CCCl

{"conformer": "1", "shape": "C1-P2-C4-C5 174°; P2-C4-C5-N6 62°; C4-C5-N6-H19 -62°; P2-C4-C7-C8 -51°; C4-C7-C8-Cl9 175°", "energy_above_the_lowest_kj_per_mol": 0.00}
{"conformer": "2", "shape": "C1-P2-C4-C5 -89°; P2-C4-C5-N6 -68°; C4-C5-N6-H19 -180°; P2-C4-C7-C8 158°; C4-C7-C8-Cl9 179°", "energy_above_the_lowest_kj_per_mol": 0.23}
{"conformer": "3", "shape": "C1-P2-C4-C5 -174°; P2-C4-C5-N6 -65°; C4-C5-N6-H19 -69°; P2-C4-C7-C8 -58°; C4-C7-C8-Cl9 180°", "energy_above_the_lowest_kj_per_mol": 2.46}
{"conformer": "4", "shape": "C1-P2-C4-C5 174°; P2-C4-C5-N6 -171°; C4-C5-N6-H19 -170°; P2-C4-C7-C8 145°; C4-C7-C8-Cl9 -178°", "energy_above_the_lowest_kj_per_mol": 2.88}
{"conformer": "5", "shape": "C1-P2-C4-C5 75°; P2-C4-C5-N6 65°; C4-C5-N6-H19 64°; P2-C4-C7-C8 99°; C4-C7-C8-Cl9 64°", "energy_above_the_lowest_kj_per_mol": 4.20}

## O=CCOC(=O)OCC(=O)O

{"conformer": "1", "shape": "O1-C2-C3-O4 2°; C2-C3-O4-C5 -74°; C3-O4-C5-O6 -6°; O4-C5-O7-C8 175°; C5-O7-C8-C9 -73°", "energy_above_the_lowest_kj_per_mol": 0.00}
{"conformer": "2", "shape": "O1-C2-C3-O4 -178°; C2-C3-O4-C5 70°; C3-O4-C5-O6 -3°; O4-C5-O7-C8 -175°; C5-O7-C8-C9 73°", "energy_above_the_lowest_kj_per_mol": 1.07}
{"conformer": "3", "shape": "O1-C2-C3-O4 -2°; C2-C3-O4-C5 74°; C3-O4-C5-O6 7°; O4-C5-O7-C8 -179°; C5-O7-C8-C9 71°", "energy_above_the_lowest_kj_per_mol": 3.97}
{"conformer": "4", "shape": "O1-C2-C3-O4 179°; C2-C3-O4-C5 69°; C3-O4-C5-O6 1°; O4-C5-O7-C8 177°; C5-O7-C8-C9 -71°", "energy_above_the_lowest_kj_per_mol": 4.19}
{"conformer": "5", "shape": "O1-C2-C3-O4 -1°; C2-C3-O4-C5 73°; C3-O4-C5-O6 7°; O4-C5-O7-C8 180°; C5-O7-C8-C9 176°", "energy_above_the_lowest_kj_per_mol": 9.61}

## C#CCCC(=C=O)Cc1ccccc1

{"conformer": "1", "shape": "C2-C3-C4-C5 61°; C3-C4-C5-C6 -95°; C4-C5-C8-C9 -62°; C5-C8-C9-C10 116°", "energy_above_the_lowest_kj_per_mol": 0.00}
{"conformer": "2", "shape": "C2-C3-C4-C5 -60°; C3-C4-C5-C6 121°; C4-C5-C8-C9 -55°; C5-C8-C9-C10 127°", "energy_above_the_lowest_kj_per_mol": 0.30}
{"conformer": "3", "shape": "C2-C3-C4-C5 -180°; C3-C4-C5-C6 -118°; C4-C5-C8-C9 55°; C5-C8-C9-C10 61°", "energy_above_the_lowest_kj_per_mol": 1.83}
{"conformer": "4", "shape": "C2-C3-C4-C5 -65°; C3-C4-C5-C6 -99°; C4-C5-C8-C9 59°; C5-C8-C9-C10 71°", "energy_above_the_lowest_kj_per_mol": 3.03}

## CCCC(=O)/C=C\CC(C)=O

{"conformer": "1", "shape": "C1-C2-C3-C4 179°; C2-C3-C4-O5 0°; C3-C4-C6-C7 178°; C6-C7-C8-C9 -178°; C7-C8-C9-C10 -178°", "energy_above_the_lowest_kj_per_mol": 0.00}
{"conformer": "2", "shape": "C1-C2-C3-C4 -72°; C2-C3-C4-O5 -8°; C3-C4-C6-C7 179°; C6-C7-C8-C9 180°; C7-C8-C9-C10 180°", "energy_above_the_lowest_kj_per_mol": 0.09}
{"conformer": "3", "shape": "C1-C2-C3-C4 179°; C2-C3-C4-O5 -1°; C3-C4-C6-C7 176°; C6-C7-C8-C9 70°; C7-C8-C9-C10 -157°", "energy_above_the_lowest_kj_per_mol": 0.80}
{"conformer": "4", "shape": "C1-C2-C3-C4 -180°; C2-C3-C4-O5 0°; C3-C4-C6-C7 163°; C6-C7-C8-C9 105°; C7-C8-C9-C10 -92°", "energy_above_the_lowest_kj_per_mol": 2.38}